Conformers, computed (gas phase, atoms numbered as in the SMILES, hydrogens last, ±0.1 kcal/mol)

C#CCc1cc(-c2ccc(Cl)cc2)[nH]n1

| conformer | shape | energy above the lowest (kcal/mol) |
| --- | --- | --- |
| 1 | C2-C3-C4-C5 -25°; C5-C6-C7-C8 -150° | 0.00 |
| 2 | C2-C3-C4-C5 -26°; C5-C6-C7-C8 153° | 0.06 |

CN(C[C@H]1NCCCO1)[C@H]1[C@H](O)[C@](Br)(C=O)CN[C@@H]1C(N)=O

| conformer | shape | energy above the lowest (kcal/mol) |
| --- | --- | --- |
| 1 | C1-N2-C3-C4 -80°; N2-C3-C4-N5 176°; C1-N2-C10-C11 -46°; C10-C11-O12-H38 -179°; C11-C13-C15-O16 -13°; C3 on C4 axial; N2 on C10 equatorial; O12 on C11 equatorial; Br14 on C13 equatorial; C15 on C13 axial; C20 on C19 equatorial; hydrogen bond N21-H···N2 2.14 Å | 0.00 |
| 2 | C1-N2-C3-C4 65°; N2-C3-C4-N5 -87°; C1-N2-C10-C11 86°; C10-C11-O12-H38 -73°; C11-C13-C15-O16 15°; hydrogen bond O12-H···O16 2.02 Å; hydrogen bond N21-H···N2 2.02 Å; hydrogen bond N21-H···O9 2.26 Å | 2.87 |
| 3 | C1-N2-C3-C4 -88°; N2-C3-C4-N5 70°; C1-N2-C10-C11 157°; C10-C11-O12-H38 25°; C11-C13-C15-O16 -111°; hydrogen bond O12-H···N2 2.04 Å | 5.17 |
| 4 | C1-N2-C3-C4 80°; N2-C3-C4-N5 -56°; C1-N2-C10-C11 -61°; C10-C11-O12-H38 57°; C11-C13-C15-O16 -133°; hydrogen bond O12-H···O9 1.90 Å | 5.27 |
| 5 | C1-N2-C3-C4 106°; N2-C3-C4-N5 50°; C1-N2-C10-C11 -165°; C10-C11-O12-H38 79°; C11-C13-C15-O16 -91°; hydrogen bond O12-H···N5 1.85 Å; hydrogen bond N21-H···O16 2.27 Å | 5.36 |

CN(C[C@H]1NCCCO1)[C@H]1[C@@H](C(N)=O)NC[C@](Br)(C=O)[C@@H]1O

| conformer | shape | energy above the lowest (kcal/mol) |
| --- | --- | --- |
| 1 | C1-N2-C3-C4 -73°; N2-C3-C4-N5 -41°; C1-N2-C10-C11 91°; C10-C11-C12-N13 -24°; C11-C12-N13-H38 -174°; C3 on C4 equatorial; N2 on C10 equatorial; C12 on C11 axial; Br18 on C17 equatorial; C19 on C17 axial; O22 on C21 equatorial; hydrogen bond N13-H···N2 2.16 Å; hydrogen bond N13-H···N5 2.24 Å; hydrogen bond O22-H···O20 1.96 Å | 0.00 |
| 2 | C1-N2-C3-C4 107°; N2-C3-C4-N5 -179°; C1-N2-C10-C11 -154°; C10-C11-C12-N13 -29°; C11-C12-N13-H38 -4°; C3 on C4 equatorial; N2 on C10 equatorial; C12 on C11 axial; Br18 on C17 equatorial; C19 on C17 axial; O22 on C21 equatorial; hydrogen bond N13-H···N2 1.94 Å; hydrogen bond O22-H···O20 1.96 Å | 0.01 |
| 3 | C1-N2-C3-C4 74°; N2-C3-C4-N5 -179°; C1-N2-C10-C11 51°; C10-C11-C12-N13 -19°; C11-C12-N13-H38 -6°; C3 on C4 equatorial; N2 on C10 equatorial; C12 on C11 axial; Br18 on C17 equatorial; C19 on C17 axial; O22 on C21 equatorial; hydrogen bond N13-H···N2 1.96 Å | 4.58 |

CC(C)(C)c1cc(C(=O)O)cc(CO)c1C(N)=O

| conformer | shape | energy above the lowest (kcal/mol) |
| --- | --- | --- |
| 1 | C1-C2-C5-C6 -99°; C6-C7-C8-O9 -178°; C7-C8-O10-H29 180°; C11-C12-C13-O14 -96°; C12-C13-O14-H33 61°; hydrogen bond N17-H···O14 2.09 Å | 0.00 |
| 2 | C1-C2-C5-C6 -99°; C6-C7-C8-O9 1°; C7-C8-O10-H29 -179°; C11-C12-C13-O14 -96°; C12-C13-O14-H33 60°; hydrogen bond N17-H···O14 2.10 Å | 0.12 |
| 3 | C1-C2-C5-C6 23°; C6-C7-C8-O9 179°; C7-C8-O10-H29 -180°; C11-C12-C13-O14 -98°; C12-C13-O14-H33 -65°; hydrogen bond O14-H···O18 2.02 Å | 0.70 |
| 4 | C1-C2-C5-C6 101°; C6-C7-C8-O9 -179°; C7-C8-O10-H29 -180°; C11-C12-C13-O14 92°; C12-C13-O14-H33 -174°; hydrogen bond N17-H···O14 2.18 Å | 1.12 |
| 5 | C1-C2-C5-C6 11°; C6-C7-C8-O9 -180°; C7-C8-O10-H29 180°; C11-C12-C13-O14 100°; C12-C13-O14-H33 64°; hydrogen bond O14-H···O18 2.13 Å | 1.23 |

OC[C@H](Cl)c1ccc(Cl)cc1

| conformer | shape | energy above the lowest (kcal/mol) |
| --- | --- | --- |
| 1 | H12-O1-C2-C3 59°; O1-C2-C3-Cl4 -61°; C2-C3-C5-C6 -109° | 0.00 |
| 2 | H12-O1-C2-C3 -65°; O1-C2-C3-Cl4 -176°; C2-C3-C5-C6 64° | 0.68 |
| 3 | H12-O1-C2-C3 -56°; O1-C2-C3-Cl4 56°; C2-C3-C5-C6 26° | 1.30 |
| 4 | H12-O1-C2-C3 63°; O1-C2-C3-Cl4 67°; C2-C3-C5-C6 -93° | 2.25 |
| 5 | H12-O1-C2-C3 -175°; O1-C2-C3-Cl4 -173°; C2-C3-C5-C6 -110° | 2.32 |

C/C=C(\NC)c1nc(C)cc([N+](=O)[O-])c1Br

| conformer | shape | energy above the lowest (kcal/mol) |
| --- | --- | --- |
| 1 | C2-C3-N4-C5 139°; C2-C3-C6-N7 -56°; C10-C11-N12-O13 61° | 0.00 |
| 2 | C2-C3-N4-C5 62°; C2-C3-C6-N7 -139°; C10-C11-N12-O13 -63° | 0.21 |
| 3 | C2-C3-N4-C5 -63°; C2-C3-C6-N7 139°; C10-C11-N12-O13 62° | 0.49 |
| 4 | C2-C3-N4-C5 -144°; C2-C3-C6-N7 -116°; C10-C11-N12-O13 -61° | 0.60 |